**Heats of reaction (calculated, isolated molecules, 298.15 K, from a machine-learned potential, ±0.6 kcal/mol)**

reaction                                       type                                heat of reaction (kcal/mol)  Gibbs energy of reaction (kcal/mol)
CC(=O)NC1CCCN1 + ClCl ⇌ CC(=O)NC1NCCC1Cl + Cl  chlorination of a saturated carbon  -31.1                        -30.3
CC(=O)NC1CCCN1 + O ⇌ CC(=O)O + NC1CCCN1        hydrolysis of the C(=O)-N bond      6.4                          5.0
CC(=O)NC1CCCN1 + C ⇌ CC + O=CNC1CCCN1          exchange of groups with methane     8.8                          8.6
CC(=O)NC1CCCN1 + ClCl ⇌ O=C(CCl)NC1CCCN1 + Cl  chlorination of a saturated carbon  -27.1                        -26.0